Reaction thermochemistry (computed, isolated molecules, 298.15 K, from a machine-learned potential, ±3 kJ/mol):

reaction,type,heat of reaction (kJ/mol)
CC(C)c1cc(F)on1 + chlorine (ClCl) -> CC(C)c1noc(F)c1Cl + hydrogen chloride (Cl),chlorination of the aromatic ring,-96.9
CC(C)c1cc(F)on1 + chlorine (ClCl) -> CC(CCl)c1cc(F)on1 + hydrogen chloride (Cl),chlorination of a saturated carbon,-116.2
CC(C)c1cc(F)on1 + nitric acid (O[N+](=O)[O-]) -> CC(C)c1noc(F)c1[N+](=O)[O-] + water (O),nitration of the aromatic ring with nitric acid,-91.2
CC(C)c1cc(F)on1 + methane (C) -> ethane (CC) + CCc1cc(F)on1,exchange of groups with methane,17.7
CC(C)c1cc(F)on1 + methane (C) -> propane (CCC) + Cc1cc(F)on1,exchange of groups with methane,16.3
CC(C)c1cc(F)on1 + chlorine (ClCl) -> CC(C)(Cl)c1cc(F)on1 + hydrogen chloride (Cl),chlorination of a saturated carbon,-126.8
CC(C)c1cc(O)no1 + chlorine (ClCl) -> CC(C)c1onc(O)c1Cl + hydrogen chloride (Cl),chlorination of the aromatic ring,-102.7
CC(C)c1cc(O)no1 + nitric acid (O[N+](=O)[O-]) -> CC(C)c1onc(O)c1[N+](=O)[O-] + water (O),nitration of the aromatic ring with nitric acid,-112.5
CC(C)c1cc(O)no1 + chlorine (ClCl) -> CC(C)(Cl)c1cc(O)no1 + hydrogen chloride (Cl),chlorination of a saturated carbon,-126.1
CC(C)c1cc(O)no1 + chlorine (ClCl) -> CC(CCl)c1cc(O)no1 + hydrogen chloride (Cl),chlorination of a saturated carbon,-117.1
CC(C)c1cc(O)no1 + methane (C) -> propane (CCC) + Cc1cc(O)no1,exchange of groups with methane,15.2
CC(C)c1ccno1 + methane (C) -> propane (CCC) + Cc1ccno1,exchange of groups with methane,15.2
CC(C)c1ccno1 + chlorine (ClCl) -> CC(CCl)c1ccno1 + hydrogen chloride (Cl),chlorination of a saturated carbon,-116.4
CC(C)c1ccno1 + chlorine (ClCl) -> CC(C)c1oncc1Cl + hydrogen chloride (Cl),chlorination of the aromatic ring,-105.7
CC(C)c1ccno1 + nitric acid (O[N+](=O)[O-]) -> CC(C)c1cc([N+](=O)[O-])no1 + water (O),nitration of the aromatic ring with nitric acid,-95.2
CC(C)c1ccno1 + nitric acid (O[N+](=O)[O-]) -> CC(C)c1oncc1[N+](=O)[O-] + water (O),nitration of the aromatic ring with nitric acid,-108.3
CC(C)c1ccno1 + chlorine (ClCl) -> CC(C)c1cc(Cl)no1 + hydrogen chloride (Cl),chlorination of the aromatic ring,-111.3
CC(C)c1ccno1 + methane (C) -> ethane (CC) + CCc1ccno1,exchange of groups with methane,16.7
CC(C)c1ccno1 + chlorine (ClCl) -> CC(C)(Cl)c1ccno1 + hydrogen chloride (Cl),chlorination of a saturated carbon,-126.7